# Geometry and vibrations, calculated (isolated molecules, Å, at the energy minimum)

## O=C(/C=C/c1ccco1)OCc1ccc(Cl)cc1, C14H11ClO3

29
C14H11ClO3
Cl -4.3475 -3.4310 2.9811
H 0.7263 0.6183 2.9772
H 1.6188 -0.9197 3.0490
C 1.1576 1.7987 -3.1222
C 1.1806 0.7330 -0.9006
H 1.4893 2.7842 -6.2351
O 1.2327 -0.2814 1.1845
C 2.1958 1.1851 -4.9437
H 0.4661 -3.0584 2.6758
C 0.8296 2.7101 -4.0842
C -2.8619 -2.5493 2.8668
H 0.1058 2.4600 -1.3723
H 2.8419 0.5306 -5.4986
O 1.9974 0.8579 -3.6424
H -1.6597 -4.3230 2.8399
C -1.6994 -0.4587 2.7416
H 1.8455 -0.0607 -1.2050
H -1.7100 0.6211 2.6978
H -3.8411 -0.6452 2.8818
C 0.7080 0.7486 0.4931
C -2.8941 -1.1619 2.8356
C 0.8111 -0.3818 2.5606
H 0.1824 3.5584 -3.9489
C -0.4811 -1.1333 2.6825
C 1.5084 2.3077 -5.2719
O -0.0415 1.5668 0.9726
C 0.7750 1.6941 -1.7435
C -1.6607 -3.2438 2.8098
C -0.4752 -2.5265 2.7188

Frequencies (harmonic, cm-1): 15, 23, 36, 59, 80, 98, 110, 158, 188, 240, 244, 284, 315, 340, 367, 403, 415, 443, 504, 563, 604, 643, 653, 671, 692, 738, 752, 758, 778, 822, 828, 844, 865, 881, 888, 899, 935, 949, 969, 988, 1003, 1005, 1034, 1036, 1040, 1106, 1119, 1126, 1186, 1190, 1198, 1234, 1245, 1285, 1299, 1314, 1317, 1334, 1348, 1409, 1430, 1442, 1496, 1526, 1532, 1605, 1624, 1648, 1695, 1766, 3090, 3150, 3182, 3187, 3200, 3213, 3216, 3221, 3261, 3271, 3292
Zero-point energy: 574 kJ/mol
Entropy at 298.15 K (vibrations below 60 cm^-1 counted as 60): 537.8 J/(mol K)
Rotational constants (GHz): 0.812, 0.123, 0.117

## O=C(/C=C\c1ccco1)OCc1ccc(Cl)cc1, C14H11ClO3

29
C14H11ClO3
H -1.4961 0.8692 2.0920
C 1.9392 -0.7067 1.1021
C -0.7615 1.6264 1.8300
H 2.6843 -0.0118 1.4587
C -0.6534 3.6079 0.3002
C -0.9495 4.2577 -0.8907
H 2.3049 -5.8773 -1.2016
O -0.4460 -0.8233 0.8683
H 3.4356 -2.0403 0.6158
H -2.8156 1.8351 -2.3606
Cl -2.0998 4.4023 -3.3269
H -0.3695 -5.3307 -1.0768
C -1.9063 1.6856 -0.4128
H -0.4954 -2.8332 0.0447
H -0.6581 2.3402 2.6425
H -2.2622 0.6816 -0.2296
C -1.7278 3.6035 -1.8365
C 0.5557 -0.2315 1.1997
O 2.5268 -4.0159 -0.3470
C 0.3773 -3.4152 -0.1765
H -0.0460 4.1089 1.0428
O 0.5380 1.0089 1.7324
C 1.6670 -3.0209 0.0615
C -1.1250 2.3204 0.5508
C 0.4497 -4.7112 -0.7588
C 1.7702 -5.0198 -0.8370
C -2.2125 2.3228 -1.6094
C 2.3627 -1.8883 0.6104
H -0.5868 5.2554 -1.0878

Frequencies (harmonic, cm-1): 10, 26, 35, 53, 85, 102, 119, 187, 211, 227, 237, 282, 315, 365, 404, 416, 417, 450, 535, 608, 623, 630, 642, 644, 671, 739, 750, 767, 776, 822, 833, 843, 857, 865, 901, 909, 915, 964, 970, 987, 1006, 1008, 1028, 1038, 1041, 1118, 1119, 1126, 1170, 1197, 1203, 1214, 1237, 1245, 1284, 1295, 1316, 1347, 1401, 1414, 1441, 1467, 1497, 1521, 1532, 1608, 1624, 1648, 1673, 1763, 3089, 3149, 3167, 3180, 3199, 3211, 3213, 3215, 3263, 3288, 3312
Zero-point energy: 575 kJ/mol
Entropy at 298.15 K (vibrations below 60 cm^-1 counted as 60): 532.3 J/(mol K)
Rotational constants (GHz): 0.717, 0.149, 0.134

## O=C(/C=C/c1ccco1)OCc1ccncc1, C13H11NO3

28
C13H11NO3
C -0.2747 -0.8554 -3.3277
H -1.8192 3.0114 5.8303
H -0.7628 2.3679 0.9191
H -1.9589 3.5708 3.1466
H 1.0118 0.0130 1.7651
C 0.8880 -2.7948 -2.5806
H -0.3868 0.2166 -3.3998
H -0.1423 0.8626 5.9764
C 0.5149 0.7294 1.1288
C -1.3976 2.7910 3.6301
H -2.0746 -1.3015 -4.4121
O -0.0467 1.0357 3.9205
C 1.8618 -0.5482 -2.0161
H 1.7127 -3.2758 -2.0719
H 1.9242 0.4229 -2.5003
O 0.2560 1.3750 -1.1548
H -0.0689 -4.6401 -3.1236
C -0.2959 1.6812 1.6138
C 0.8111 -1.4078 -2.6572
C -1.2210 -1.7076 -3.8850
C -0.6049 1.8746 3.0011
C -1.3247 2.5006 5.0241
C -0.4961 1.4322 5.1374
N -1.1565 -3.0396 -3.8168
C -0.1105 -3.5596 -3.1694
C 0.7429 0.6478 -0.3220
O 1.5896 -0.3607 -0.6146
H 2.8293 -1.0419 -2.0411

Frequencies (harmonic, cm-1): 16, 24, 38, 67, 84, 108, 139, 187, 209, 269, 272, 340, 360, 384, 405, 491, 525, 604, 616, 657, 678, 694, 746, 759, 760, 778, 814, 829, 869, 881, 889, 891, 899, 937, 949, 983, 1004, 1005, 1007, 1009, 1035, 1042, 1093, 1106, 1110, 1186, 1190, 1234, 1238, 1254, 1255, 1300, 1305, 1315, 1335, 1374, 1409, 1430, 1446, 1496, 1525, 1532, 1605, 1614, 1650, 1695, 1769, 3089, 3150, 3172, 3176, 3188, 3192, 3212, 3221, 3260, 3271, 3293
Zero-point energy: 568 kJ/mol
Entropy at 298.15 K (vibrations below 60 cm^-1 counted as 60): 509.8 J/(mol K)
Rotational constants (GHz): 1.235, 0.166, 0.164

## O=C(/C=C\c1ccco1)OCc1ccncc1, C13H11NO3

28
C13H11NO3
H 0.8513 -0.3134 -2.4915
H 2.5158 -0.9354 -2.3628
H 2.9732 -3.1232 -1.3964
C -2.9676 3.4328 1.2557
H -1.7763 -3.8453 -0.6002
N 0.0996 -4.6826 -0.5960
C 1.9105 -3.2385 -1.2306
C -0.7278 -3.6512 -0.7860
C 1.3968 -4.4627 -0.8205
H -1.9439 1.9667 -0.1103
O 1.8542 -0.0050 -0.7080
H 1.0404 2.8361 2.4878
C -0.8320 2.8255 1.5446
C 1.2663 1.5136 0.9209
C 0.5298 2.3764 1.6498
C -2.4523 4.0754 2.3357
O -0.2614 0.7667 -0.7712
C -0.3143 -2.3897 -1.1972
H 2.0560 -5.3073 -0.6667
C 1.5630 -0.8289 -1.8516
C -1.9205 2.6203 0.7390
H -2.8606 4.7813 3.0352
O -1.1640 3.7266 2.5317
C 0.8311 0.7516 -0.2524
H 2.2900 1.3450 1.2189
C 1.0410 -2.1708 -1.4259
H -1.0288 -1.5901 -1.3282
H -3.9692 3.5259 0.8762

Frequencies (harmonic, cm-1): 9, 22, 39, 62, 85, 126, 156, 205, 216, 262, 264, 344, 384, 415, 425, 499, 588, 607, 628, 639, 649, 678, 747, 760, 767, 776, 815, 833, 857, 870, 893, 901, 910, 916, 966, 984, 1006, 1008, 1009, 1011, 1032, 1042, 1094, 1110, 1119, 1170, 1202, 1214, 1237, 1239, 1253, 1256, 1294, 1306, 1374, 1403, 1414, 1446, 1467, 1497, 1521, 1532, 1608, 1613, 1650, 1671, 1764, 3088, 3149, 3167, 3172, 3175, 3192, 3211, 3213, 3264, 3288, 3313
Zero-point energy: 569 kJ/mol
Entropy at 298.15 K (vibrations below 60 cm^-1 counted as 60): 505.0 J/(mol K)
Rotational constants (GHz): 1.140, 0.198, 0.183

## O=C(/C=C/c1cccs1)OCB(O)O, C8H9BO4S

23
C8H9BO4S
O -3.3222 -2.2494 -0.6931
C 2.9609 3.6042 1.6876
C 1.6200 1.5462 1.4141
C 2.9102 2.8651 2.8364
C -0.4247 -0.9131 -0.6523
C -1.4159 -2.1091 -2.4510
H -4.7147 -2.6849 -2.6058
C 2.1398 1.6864 2.6796
H -0.8228 -2.9775 -2.1560
H 3.4027 3.1531 3.7515
O -3.8399 -2.5289 -2.9692
O -0.7566 -0.9174 -1.9407
H 0.5669 0.9835 -1.1060
C 0.3618 0.2804 -0.3110
S 2.0793 2.8755 0.4163
H 0.5677 -0.3159 1.6725
H -1.3505 -1.9991 -3.5290
H 3.4685 4.5392 1.5221
H 1.9705 0.9588 3.4590
C 0.8140 0.4459 0.9414
O -0.7320 -1.7923 0.1321
H -2.5533 -2.1625 -0.1120
B -2.9299 -2.2882 -1.9867

Frequencies (harmonic, cm-1): 30, 34, 54, 77, 101, 130, 153, 211, 241, 266, 293, 318, 379, 442, 482, 496, 575, 579, 615, 648, 705, 718, 738, 738, 769, 786, 805, 845, 874, 879, 894, 922, 956, 1001, 1030, 1050, 1066, 1100, 1120, 1206, 1236, 1264, 1288, 1304, 1318, 1360, 1404, 1424, 1464, 1470, 1477, 1561, 1679, 1734, 3052, 3145, 3168, 3198, 3213, 3230, 3255, 3696, 3850
Zero-point energy: 443 kJ/mol
Entropy at 298.15 K (vibrations below 60 cm^-1 counted as 60): 492.0 J/(mol K)
Rotational constants (GHz): 2.217, 0.200, 0.191

## O=C(/C=C\c1cccs1)OCS, C8H8O2S2

20
C8H8O2S2
C 0.9300 1.3847 0.6779
C 0.4006 0.5932 1.7675
H 0.4014 -0.3159 -4.6381
H 1.4005 2.0162 -1.2472
C -0.5938 -0.9723 3.1721
O -0.2412 -0.8248 -1.0841
C -0.0436 -0.5266 -3.6721
C -0.1544 -0.0610 4.0960
C 0.9215 1.2434 -0.6645
H 1.4346 2.2835 1.0178
H 0.2110 -1.5276 -3.3396
C 0.3314 0.1694 -1.4678
H -0.5332 -1.1794 0.9706
O 0.5169 0.4359 -2.7820
S 0.6422 1.2453 3.3536
H -1.1236 -1.8745 3.4359
S -1.8257 -0.3851 -3.8757
H -2.1335 -1.0027 -2.7309
C -0.2801 -0.6048 1.8437
H -0.2610 -0.0970 5.1669

Frequencies (harmonic, cm-1): 22, 39, 84, 94, 149, 187, 194, 255, 297, 346, 388, 428, 493, 555, 580, 597, 683, 719, 723, 733, 759, 791, 829, 835, 877, 878, 945, 954, 1006, 1011, 1062, 1083, 1095, 1141, 1196, 1247, 1304, 1309, 1363, 1403, 1444, 1465, 1488, 1557, 1660, 1762, 2717, 3106, 3140, 3179, 3206, 3221, 3253, 3272
Zero-point energy: 378 kJ/mol
Entropy at 298.15 K (vibrations below 60 cm^-1 counted as 60): 455.1 J/(mol K)
Rotational constants (GHz): 2.009, 0.287, 0.262